Calculated reaction enthalpies from bond strengths (gas phase, 298.15 K, bond dissociation enthalpies in kJ/mol, ±2 kJ/mol)

C=CCCCCOO + hydrogen bromide, Br → C=CCCBr + CCOO
Broken: C-C in C=CCCCCOO 375.7, Br-H in hydrogen bromide, Br 364.7
Formed: C-Br in C=CCCBr 298.0, C-H in CCOO 429.0
ΔH = 740.4 - 727.0 = 13.4 kJ/mol